Bonds broken and formed (calculated, gas phase, 298.15 K, bond dissociation enthalpies in kcal/mol, ±0.5 kcal/mol)

CO[SiH2]C(F)(F)F + hydrogen peroxide, OO → OC(F)(F)F + CO[SiH2]O: ΔH -108.4 kcal/mol
  broken: C-Si in CO[SiH2]C(F)(F)F 88.7, O-O in hydrogen peroxide, OO 50.1
  formed: C-O in OC(F)(F)F 114.6, Si-O in CO[SiH2]O 132.6

ONc1ccncc1 + methane, C → methanol, CO + Nc1ccncc1: ΔH -28.8 kcal/mol
  broken: O-N in ONc1ccncc1 54.1, C-H in methane, C 104.7
  formed: O-C in methanol, CO 91.8, N-H in Nc1ccncc1 95.8

CCC(=O)CSC + chlorine, ClCl → chloromethane, CCl + CSCC(=O)CCl: ΔH -17.2 kcal/mol
  broken: C-C in CCC(=O)CSC 84.4, Cl-Cl in chlorine, ClCl 57.8
  formed: C-Cl in chloromethane, CCl 83.6, C-Cl in CSCC(=O)CCl 75.8